Proton affinities (calculated, isolated molecules, 298.15 K, ±0.4 kcal/mol)

COC(=N)C[SiH3]:

{"ion_formed": "COC(=[NH2+])C[SiH3]", "atom": "N", "proton_affinity_kcal_per_mol": 225.7}
{"ion_formed": "C[OH+]C(=N)C[SiH3]", "atom": "O", "proton_affinity_kcal_per_mol": 185.0}

COC(=O)COC(C)=N:

{"ion_formed": "COC(=O)COC(C)=[NH2+]", "atom": "N", "proton_affinity_kcal_per_mol": 225.5}
{"ion_formed": "COC(=O)C[OH+]C(C)=N", "atom": "O", "proton_affinity_kcal_per_mol": 188.0}

COCC(=N)OC:

{"ion_formed": "COCC(=[NH2+])OC", "atom": "N", "proton_affinity_kcal_per_mol": 225.8}
{"ion_formed": "COCC(=N)[OH+]C", "atom": "O", "proton_affinity_kcal_per_mol": 189.2}

COCC(=N)OCN:

{"ion_formed": "COCC(=[NH2+])OCN", "atom": "N", "proton_affinity_kcal_per_mol": 228.8}
{"ion_formed": "COCC(=N)OC[NH3+]", "atom": "N", "proton_affinity_kcal_per_mol": 219.8}

COCOC(C)=N:

{"ion_formed": "COCOC(C)=[NH2+]", "atom": "N", "proton_affinity_kcal_per_mol": 228.5}
{"ion_formed": "COC[OH+]C(C)=N", "atom": "O", "proton_affinity_kcal_per_mol": 187.3}

CSCOC(C)=N:

{"ion_formed": "CSCOC(C)=[NH2+]", "atom": "N", "proton_affinity_kcal_per_mol": 226.4}
{"ion_formed": "C[SH+]COC(C)=N", "atom": "S", "proton_affinity_kcal_per_mol": 199.7}
{"ion_formed": "CSC[OH+]C(C)=N", "atom": "O", "proton_affinity_kcal_per_mol": 188.0}

N#CCOC(=N)CBr:

{"ion_formed": "N#CCOC(=[NH2+])CBr", "atom": "N", "proton_affinity_kcal_per_mol": 208.7}
{"ion_formed": "N=C(CBr)OCC#[NH+]", "atom": "N", "proton_affinity_kcal_per_mol": 183.6}
{"ion_formed": "N#CC[OH+]C(=N)CBr", "atom": "O", "proton_affinity_kcal_per_mol": 168.0}

N=C(CC=O)OCO:

{"ion_formed": "[NH2+]=C(CC=O)OCO", "atom": "N", "proton_affinity_kcal_per_mol": 223.7}

N=C(CCl)OCN:

{"ion_formed": "NCOC(=[NH2+])CCl", "atom": "N", "proton_affinity_kcal_per_mol": 221.5}
{"ion_formed": "N=C(CCl)OC[NH3+]", "atom": "N", "proton_affinity_kcal_per_mol": 214.8}

N=C(C[SiH3])OCO:

{"ion_formed": "[NH2+]=C(C[SiH3])OCO", "atom": "N", "proton_affinity_kcal_per_mol": 224.8}
{"ion_formed": "N=C(C[SiH3])[OH+]CO", "atom": "O", "proton_affinity_kcal_per_mol": 185.1}

C#CCNC(=O)OCC:

{"ion_formed": "C#CCNC(=[OH+])OCC", "atom": "O", "proton_affinity_kcal_per_mol": 207.1}
{"ion_formed": "C#CCNC(=O)[OH+]CC", "atom": "O", "proton_affinity_kcal_per_mol": 181.5}

C#CCNC(=O)OCO:

{"ion_formed": "C#CCNC(=[OH+])OCO", "atom": "O", "proton_affinity_kcal_per_mol": 205.4}
{"ion_formed": "C#CCNC(=O)[OH+]CO", "atom": "O", "proton_affinity_kcal_per_mol": 178.5}